Calculated geometry (gas phase, Å, at the energy minimum)

C=Cc1cc(Br)nc(C(=O)OC)c1, C9H8BrNO2

Rotational constants (GHz): 0.603, 0.413, 0.246

21
C9H8BrNO2
H 2.73 2.54 3.06
Br 2.36 -1.66 -3.01
H 3.38 0.00 -0.83
H 1.00 2.01 2.67
O -2.45 0.00 0.69
N 0.22 -0.95 -1.45
C -0.37 -0.35 -0.40
H -4.32 -0.38 -1.10
C -1.85 -0.49 -0.24
H 3.58 1.35 1.14
C 1.70 0.55 0.41
C 1.52 -0.80 -1.55
H -4.07 -1.85 -0.15
C -3.83 -1.35 -1.09
H -4.13 -1.94 -1.94
O -2.41 -1.19 -1.21
C 0.32 0.40 0.54
C 2.31 -0.07 -0.67
C 2.52 1.33 1.35
H -0.25 0.85 1.35
C 2.05 1.99 2.42

CN(C)[C@H]1CC[C@H]1C(F)(F)F, C7H12F3N

Rotational constants (GHz): 1.657, 0.913, 0.729

23
C7H12F3N
H 1.62 2.58 -1.00
C -1.41 -0.25 1.66
H 1.73 1.12 -2.00
H -1.83 -1.35 -0.06
H -0.68 1.31 -2.36
H 2.35 1.12 -0.34
C -0.93 -1.01 0.46
F -0.42 0.22 2.43
H 0.08 -0.77 -1.43
C 0.11 -2.09 0.83
N 0.26 1.10 -0.47
H 0.03 -2.96 0.19
H 1.61 -0.53 1.21
C 0.16 -0.34 -0.41
H -1.77 1.32 -0.95
F -2.19 0.79 1.34
H 0.13 -2.40 1.87
C 1.23 -1.12 0.37
F -2.15 -1.05 2.45
H 2.06 -1.54 -0.19
C 1.56 1.49 -0.98
H -0.76 2.73 -1.29
C -0.79 1.64 -1.32

CN(C)[C@H]1CC[C@@H]1C(F)(F)F, C7H12F3N

Rotational constants (GHz): 1.748, 0.800, 0.632

23
C7H12F3N
C 0.97 -1.94 0.30
H 1.13 -2.16 -0.77
H 1.81 -1.36 0.66
C 1.83 1.48 -0.52
N -0.28 -1.24 0.53
H 0.95 -2.89 0.84
H -1.91 0.70 1.12
C -1.40 -2.07 0.12
C -0.33 0.01 -0.19
H -0.69 2.86 0.95
H 0.91 0.99 1.32
H -0.54 2.65 -0.80
H -2.34 -1.55 0.31
C -0.57 2.13 0.16
H -0.22 -0.14 -1.28
H -1.36 -2.33 -0.95
F 1.55 1.62 -1.82
H -2.35 0.95 -0.58
F 2.36 2.64 -0.11
F 2.79 0.56 -0.42
C -1.53 0.93 0.13
C 0.61 1.15 0.29
H -1.39 -2.99 0.70